Tautomers (computed, gas phase, 298.15 K, from a machine-learned potential, ±0.03 eV)

tautomer A: tautomer B | ΔH (A to B) (eV) | ΔG (A to B) (eV) | B at equilibrium (%)
CC(=O)Oc1cccc(NC(=O)CC(=O)O)c1: CC(=O)Oc1cccc(NC(O)=CC(=O)O)c1 | 0.341 | 0.381 | <1
CC(=O)Oc1cccc(NC(=O)CC(=O)O)c1: C=C(O)Oc1cccc(NC(O)=CC(=O)O)c1 | 1.384 | 1.449 | <1
CC(=O)Oc1cccc(NC(=O)CC(=O)O)c1: C=C(O)Oc1cccc(N=C(O)C=C(O)O)c1 | 1.963 | 2.029 | <1
CC(=O)Oc1cccc(NC(=O)CC(=O)O)c1: CC(=O)Oc1cccc(NC(=O)C=C(O)O)c1 | 0.391 | 0.431 | <1
CC(=O)Oc1cccc(NC(=O)CC(C)(C)C)c1: C=C(O)Oc1cccc(NC(=O)CC(C)(C)C)c1 | 1.060 | 1.080 | <1
CC(=O)Oc1cccc(NC(=O)CC(C)(C)C)c1: C=C(O)Oc1cccc(NC(O)=CC(C)(C)C)c1 | 2.190 | 2.205 | <1
CC(=O)Oc1cccc(NC(=O)CC(C)(C)C)c1: CC(=O)Oc1cccc(NC(O)=CC(C)(C)C)c1 | 1.089 | 1.080 | <1
CC(=O)Oc1cccc(NC(=O)CC(C)(C)C)c1: C=C(O)Oc1cccc(N=C(O)CC(C)(C)C)c1 | 1.549 | 1.578 | <1
CC(=O)Oc1cccc(NC(=O)CC(C)C)c1: C=C(O)Oc1cccc(N=C(O)CC(C)C)c1 | 1.522 | 1.571 | <1
CC(=O)Oc1cccc(NC(=O)CC(C)C)c1: C=C(O)Oc1cccc(NC(O)=CC(C)C)c1 | 2.104 | 2.117 | <1
CC(=O)Oc1cccc(NC(=O)CC(C)C)c1: C=C(O)Oc1cccc(NC(=O)CC(C)C)c1 | 1.062 | 1.082 | <1
CC(=O)Oc1cccc(NC(=O)CC(C)C)c1: CC(=O)Oc1cccc(NC(O)=CC(C)C)c1 | 1.050 | 1.041 | <1
CC(=O)Oc1cccc(NC(=O)CC(F)(F)F)c1: CC(=O)Oc1cccc(N=C(O)CC(F)(F)F)c1 | 0.430 | 0.449 | <1
CC(=O)Oc1cccc(NC(=O)CC(F)(F)F)c1: C=C(O)Oc1cccc(N=C(O)CC(F)(F)F)c1 | 1.532 | 1.560 | <1
CC(=O)Oc1cccc(NC(=O)CC(F)(F)F)c1: C=C(O)Oc1cccc(NC(O)=CC(F)(F)F)c1 | 1.960 | 1.989 | <1
CC(=O)Oc1cccc(NC(=O)CC(F)(F)F)c1: CC(=O)Oc1cccc(NC(O)=CC(F)(F)F)c1 | 0.877 | 0.875 | <1
CC(=O)Oc1cccc(NC(=O)CCN)c1: C=C(O)Oc1cccc(NC(=O)CCN)c1 | 1.054 | 1.079 | <1
CC(=O)Oc1cccc(NC(=O)CCN)c1: CC(=O)Oc1cccc(N=C(O)CCN)c1 | 0.518 | 0.528 | <1
CC(=O)Oc1cccc(NC(=O)CCN)c1: C=C(O)Oc1cccc(N=C(O)CCN)c1 | 1.651 | 1.665 | <1
CC(=O)Oc1cccc(NC(=O)CCN)c1: C=C(O)Oc1cccc(NC(O)=CCN)c1 | 1.964 | 1.989 | <1
CC(=O)Oc1cccc(NC(=O)CF)c1: C=C(O)Oc1cccc(NC(=O)CF)c1 | 1.063 | 1.086 | <1
CC(=O)Oc1cccc(NC(=O)CF)c1: CC(=O)Oc1cccc(N=C(O)CF)c1 | 0.608 | 0.600 | <1
CC(=O)Oc1cccc(NC(=O)CF)c1: C=C(O)Oc1cccc(N=C(O)CF)c1 | 1.724 | 1.728 | <1
CC(=O)Oc1cccc(NC(=O)CF)c1: C=C(O)Oc1cccc(NC(O)=CF)c1 | 2.293 | 2.307 | <1
CC(=O)Oc1cccc(NC(=O)CN)c1: CC(=O)Oc1cccc(NC(O)=CN)c1 | 0.933 | 0.938 | <1
CC(=O)Oc1cccc(NC(=O)CN)c1: CC(=O)Oc1cccc(NC(O)C=N)c1 | 0.954 | 0.956 | <1
CC(=O)Oc1cccc(NC(=O)CN)c1: C=C(O)Oc1cccc(N=C(O)CN)c1 | 1.623 | 1.648 | <1
CC(=O)Oc1cccc(NC(=O)CN)c1: CC(=O)Oc1cccc(N=C(O)CN)c1 | 0.526 | 0.512 | <1
CC(=O)Oc1cccc(NC(=O)CO)c1: CC(=O)Oc1cccc(N=C(O)CO)c1 | 0.416 | 0.456 | <1
CC(=O)Oc1cccc(NC(=O)CO)c1: C=C(O)Oc1cccc(NC(=O)CO)c1 | 1.067 | 1.113 | <1
CC(=O)Oc1cccc(NC(=O)CO)c1: CC(=O)Oc1cccc(NC(O)=CO)c1 | 1.033 | 1.057 | <1
CC(=O)Oc1cccc(NC(=O)CO)c1: C=C(O)Oc1cccc(NC(O)C=O)c1 | 1.774 | 1.824 | <1